Bond strengths, calculated (gas phase, 298.15 K, ±2 kJ/mol):

C[Si](C)(C)CCOC(F)(F)F:

bond: radicals formed | bond dissociation enthalpy (kJ/mol)
C-Si: [CH3] + C[Si](C)CCOC(F)(F)F | 390
C-Si: C[Si](C)C + [CH2]COC(F)(F)F | 385
C-C: [CH2][Si](C)(C)C + [CH2]OC(F)(F)F | 373
C-O: [CH2]C[Si](C)(C)C + [O]C(F)(F)F | 409
C-O: C[Si](C)(C)CC[O] + F[C](F)F | 445
C-F: C[Si](C)(C)CCO[C](F)F + [F] | 537
C-H: [CH2][Si](C)(C)CCOC(F)(F)F + [H] | 424
C-H: C[Si](C)(C)[CH]COC(F)(F)F + [H] | 411
C-H: C[Si](C)(C)C[CH]OC(F)(F)F + [H] | 407

C[Si](C)(C)CC[Si](C)(C)C:

C-Si: [CH3] + C[Si](C)CC[Si](C)(C)C | 388
C-Si: C[Si](C)C + [CH2]C[Si](C)(C)C | 364
C-C: [CH2][Si](C)(C)C + [CH2][Si](C)(C)C | 349
C-H: [CH2][Si](C)(C)CC[Si](C)(C)C + [H] | 423
C-H: C[Si](C)(C)[CH]C[Si](C)(C)C + [H] | 393

C[Si](C)(C)CCc1ccc(F)cc1:

C-Si: [CH3] + C[Si](C)CCc1ccc(F)cc1 | 388
C-Si: C[Si](C)C + [CH2]Cc1ccc(F)cc1 | 379
C-C: [CH2][Si](C)(C)C + [CH2]c1ccc(F)cc1 | 313
C-C: [CH2]C[Si](C)(C)C + Fc1cc[c]cc1 | 423
C-F: C[Si](C)(C)CCc1cc[c]cc1 + [F] | 530
C-H: [CH2][Si](C)(C)CCc1ccc(F)cc1 + [H] | 424
C-H: C[Si](C)(C)[CH]Cc1ccc(F)cc1 + [H] | 408
C-H: C[Si](C)(C)C[CH]c1ccc(F)cc1 + [H] | 356
C-H: C[Si](C)(C)CCc1[c]cc(F)cc1 + [H] | 471
C-H: C[Si](C)(C)CCc1c[c]c(F)cc1 + [H] | 481

C[Si](C)(C)CCc1ccccc1:

C-Si: [CH3] + C[Si](C)CCc1ccccc1 | 388
C-Si: C[Si](C)C + [CH2]Cc1ccccc1 | 379
C-C: [CH2][Si](C)(C)C + [CH2]c1ccccc1 | 313
C-C: [CH2]C[Si](C)(C)C + [c]1ccccc1 | 420
C-H: [CH2][Si](C)(C)CCc1ccccc1 + [H] | 423
C-H: C[Si](C)(C)[CH]Cc1ccccc1 + [H] | 408
C-H: C[Si](C)(C)C[CH]c1ccccc1 + [H] | 355
C-H: C[Si](C)(C)CCc1[c]cccc1 + [H] | 470
C-H: C[Si](C)(C)CCc1c[c]ccc1 + [H] | 470
C-H: C[Si](C)(C)CCc1cc[c]cc1 + [H] | 472

Cc1ccc(CCBr)cc1:

C-C: [CH3] + BrCCc1cc[c]cc1 | 433
C-C: Cc1cc[c]cc1 + [CH2]CBr | 423
C-C: [CH2]c1ccc(C)cc1 + [CH2]Br | 326
C-Br: [CH2]Cc1ccc(C)cc1 + [Br] | 301
C-H: [CH2]c1ccc(CCBr)cc1 + [H] | 374
C-H: Cc1[c]cc(CCBr)cc1 + [H] | 471
C-H: Cc1c[c]c(CCBr)cc1 + [H] | 471
C-H: Cc1ccc([CH]CBr)cc1 + [H] | 362
C-H: Cc1ccc(C[CH]Br)cc1 + [H] | 416

Cc1ccc(CCN)cc1:

C-C: [CH3] + NCCc1cc[c]cc1 | 432
C-C: Cc1cc[c]cc1 + [CH2]CN | 435
C-C: [CH2]c1ccc(C)cc1 + [CH2]N | 296
C-N: [CH2]Cc1ccc(C)cc1 + [NH2] | 363
C-H: [CH2]c1ccc(CCN)cc1 + [H] | 375
C-H: Cc1[c]cc(CCN)cc1 + [H] | 470
C-H: Cc1c[c]c(CCN)cc1 + [H] | 470
C-H: Cc1ccc([CH]CN)cc1 + [H] | 373
C-H: Cc1ccc(C[CH]N)cc1 + [H] | 385
N-H: Cc1ccc(CC[NH])cc1 + [H] | 421